Electron affinities of radicals (calculated, gas phase, 298.15 K, from a machine-learned potential, ±2 kJ/mol)

radical: anion; electron affinity (kJ/mol)
CCC1CO[C](C(=O)O)C1: CCC1CO[C-](C(=O)O)C1; 109
COc1ccc2cc(N(C)C)cc(N([NH])C=O)c2c1: COc1ccc2cc(N(C)C)cc(N([NH-])C=O)c2c1; 132
Nc1ccc([C](CCCl)C(=O)O)cc1: Nc1ccc([C-](CCCl)C(=O)O)cc1; 187
[CH2]C(=O)OCCCCCl: [CH2-]C(=O)OCCCCCl; 200
[NH]c1ccc(C(CCCl)C(=O)O)cc1: [NH-]c1ccc(C(CCCl)C(=O)O)cc1; 208
O=C1[CH]C(Cc2ccccc2)CCN1[N+](=O)[O-]: O=C1[CH-]C(Cc2ccccc2)CCN1[N+](=O)[O-]; 231
N#Cc1cncc([S])c1: N#Cc1cncc([S-])c1; 306
CCC1COC(C([O])=O)C1: CCC1COC(C(=O)[O-])C1; 344
Nc1ccc(C(CCCl)C([O])=O)cc1: Nc1ccc(C(CCCl)C(=O)[O-])cc1; 360